## Geometry (calculated, gas phase, Å, at the energy minimum)

43
C14H25F3Si
C 1.423 0.039 -3.402
C -0.432 2.686 1.705
C -1.798 2.204 2.189
C 0.805 1.451 -0.266
C 1.112 -2.630 -2.039
Si 1.493 -0.824 -1.738
H 0.433 -0.053 -3.852
H -0.362 3.743 1.966
C 0.393 -1.160 1.562
H 1.659 1.101 -3.330
C 0.206 0.082 -0.650
H -2.564 -1.968 1.819
C -0.526 -0.692 0.454
H -0.590 0.296 -1.377
F 1.359 -1.968 1.089
F -0.249 -1.868 2.506
H 3.501 0.399 -0.935
C -0.152 2.564 0.194
H -3.003 0.512 2.674
H 3.363 -1.159 -0.118
H -1.093 2.494 -0.358
F 1.016 -0.161 2.204
C -2.543 -1.444 0.867
H -1.605 -1.803 -1.086
H 1.144 -3.222 -1.126
H 1.592 1.327 0.478
H 0.134 -2.768 -2.502
H -0.968 -2.898 0.150
C -1.868 -0.062 0.987
C -1.378 -1.906 -0.027
H -1.983 2.636 3.175
H -3.538 -1.458 0.428
C 3.230 -0.648 -1.070
H 0.357 2.186 2.270
H 3.935 -1.079 -1.784
H -1.316 0.286 3.048
H -2.569 2.614 1.528
H -2.238 0.569 0.175
H 2.141 -0.410 -4.090
H 1.309 1.825 -1.161
H 0.301 3.504 -0.125
H 1.858 -3.034 -2.727
C -1.992 0.696 2.297

Structure: C[Si](C)(C)[C@@H]1CCCCC[C@@H]2CC[C@]21C(F)(F)F